## Geometry of O/N=C(/Cc1ccncc1)OC(F)(F)F, C8H7F3N2O2, computed (isolated molecules, Å, at the energy minimum)

Rotational constants (GHz): 0.945, 0.416, 0.333

22
O/N=C(/Cc1ccncc1)OC(F)(F)F C8H7F3N2O2
O 3.5919 -0.4549 -0.1714
N 2.6188 0.4848 0.1438
C 1.5260 0.2825 -0.4731
C 0.3550 1.1733 -0.2140
C -0.7205 0.4831 0.5917
C -0.4188 -0.1243 1.8070
C -1.4407 -0.7206 2.5330
N -2.7162 -0.7516 2.1357
C -2.9937 -0.1703 0.9678
C -2.0419 0.4516 0.1667
O 1.3862 -0.8362 -1.2718
C 0.8457 -0.6820 -2.5009
F -0.4803 -0.5394 -2.4620
F 1.1215 -1.7605 -3.2013
F 1.3375 0.3849 -3.1290
H 4.3396 -0.1510 0.3487
H -0.0585 1.5418 -1.1516
H 0.7420 2.0285 0.3376
H 0.5955 -0.1341 2.1832
H -1.2274 -1.1979 3.4806
H -4.0289 -0.2043 0.6539
H -2.3330 0.8964 -0.7749